Conformers, calculated (isolated molecules, atoms numbered as in the SMILES, hydrogens last, ±0.4 kJ/mol)

C#C[C@H]1CN1c1ccccc1

| conformer | shape | energy above the lowest (kJ/mol) |
| --- | --- | --- |
| 1 | C4-N5-C6-C7 53° | 0.0 |
| 2 | C4-N5-C6-C7 -46° | 0.8 |
| 3 | C4-N5-C6-C7 -24° | 13.4 |

C#CC[C@H]1CN1C(=O)OC

| conformer | shape | energy above the lowest (kJ/mol) |
| --- | --- | --- |
| 1 | C2-C3-C4-C5 89°; C5-N6-C7-O8 43°; N6-C7-O9-C10 -176° | 0.0 |
| 2 | C2-C3-C4-C5 -155°; C5-N6-C7-O8 43°; N6-C7-O9-C10 -176° | 3.1 |
| 3 | C2-C3-C4-C5 93°; C5-N6-C7-O8 130°; N6-C7-O9-C10 -174° | 4.2 |
| 4 | C2-C3-C4-C5 -21°; C5-N6-C7-O8 -36°; N6-C7-O9-C10 -180° | 15.3 |

C#CC[C@H]1C[N@]1C(C)(C)C

| conformer | shape | energy above the lowest (kJ/mol) |
| --- | --- | --- |
| 1 | C2-C3-C4-C5 -154°; C5-N6-C7-C8 83° | 0.0 |
| 2 | C2-C3-C4-C5 89°; C5-N6-C7-C8 -34° | 0.6 |
| 3 | C2-C3-C4-C5 -24°; C5-N6-C7-C8 -156° | 4.9 |